Proton affinities, calculated (isolated molecules, 298.15 K, ±2 kJ/mol)

**NC(=O)c1ccc2ccc(Br)nc2c1**

| ion formed | atom | proton affinity (kJ/mol) |
| --- | --- | --- |
| NC(=O)c1ccc2ccc(Br)[nH+]c2c1 | N | 920 |
| NC(=[OH+])c1ccc2ccc(Br)nc2c1 | O | 885 |

**NC(=O)c1ccc2ccc(C(=O)O)cc2n1**

| ion formed | atom | proton affinity (kJ/mol) |
| --- | --- | --- |
| NC(=O)c1ccc2ccc(C(=O)O)cc2[nH+]1 | N | 926 |
| NC(=[OH+])c1ccc2ccc(C(=O)O)cc2n1 | O | 896 |
| NC(=O)c1ccc2ccc(C(O)=[OH+])cc2n1 | O | 818 |

**NC(=O)c1ccc2ccc(C(F)(F)F)cc2n1**

| ion formed | atom | proton affinity (kJ/mol) |
| --- | --- | --- |
| NC(=O)c1ccc2ccc(C(F)(F)F)cc2[nH+]1 | N | 914 |
| NC(=[OH+])c1ccc2ccc(C(F)(F)F)cc2n1 | O | 888 |

**NC(=O)c1ccc2ccc(C3CC3)nc2c1**

| ion formed | atom | proton affinity (kJ/mol) |
| --- | --- | --- |
| NC(=O)c1ccc2ccc(C3CC3)[nH+]c2c1 | N | 960 |
| NC(=[OH+])c1ccc2ccc(C3CC3)nc2c1 | O | 905 |

**NC(=O)c1ccc2ccc(C=O)nc2c1**

| ion formed | atom | proton affinity (kJ/mol) |
| --- | --- | --- |
| NC(=O)c1ccc2ccc(C=O)[nH+]c2c1 | N | 923 |
| NC(=[OH+])c1ccc2ccc(C=O)nc2c1 | O | 878 |
| NC(=O)c1ccc2ccc(C=[OH+])nc2c1 | O | 843 |

**NC(=O)c1ccc2ccc(CO)nc2c1**

| ion formed | atom | proton affinity (kJ/mol) |
| --- | --- | --- |
| NC(=O)c1ccc2ccc(CO)[nH+]c2c1 | N | 961 |
| NC(=[OH+])c1ccc2ccc(CO)nc2c1 | O | 887 |

**NC(=O)c1ccc2ccc(Cl)cc2n1**

| ion formed | atom | proton affinity (kJ/mol) |
| --- | --- | --- |
| NC(=O)c1ccc2ccc(Cl)cc2[nH+]1 | N | 929 |
| NC(=[OH+])c1ccc2ccc(Cl)cc2n1 | O | 899 |

**NC(=O)c1ccc2ccc(F)cc2n1**

| ion formed | atom | proton affinity (kJ/mol) |
| --- | --- | --- |
| NC(=O)c1ccc2ccc(F)cc2[nH+]1 | N | 930 |
| NC(=[OH+])c1ccc2ccc(F)cc2n1 | O | 899 |

**NC(=O)c1ccc2ccc(N)nc2c1**

| ion formed | atom | proton affinity (kJ/mol) |
| --- | --- | --- |
| NC(=O)c1ccc2ccc(N)[nH+]c2c1 | N | 963 |
| NC(=[OH+])c1ccc2ccc(N)nc2c1 | O | 916 |
| NC(=O)c1ccc2ccc([NH3+])nc2c1 | N | 868 |

**NC(=O)c1ccc2ccc(O)cc2n1**

| ion formed | atom | proton affinity (kJ/mol) |
| --- | --- | --- |
| NC(=O)c1ccc2ccc(O)cc2[nH+]1 | N | 949 |
| NC(=[OH+])c1ccc2ccc(O)cc2n1 | O | 913 |
| NC(=O)c1ccc2ccc([OH2+])cc2n1 | O | 728 |

**NC(=O)c1ccc2ccc(O)nc2c1**

| ion formed | atom | proton affinity (kJ/mol) |
| --- | --- | --- |
| NC(=O)c1ccc2ccc(O)[nH+]c2c1 | N | 926 |
| NC(=[OH+])c1ccc2ccc(O)nc2c1 | O | 898 |
| NC(=O)c1ccc2ccc([OH2+])nc2c1 | O | 737 |

**NC(=O)c1ccc2ccc(S)nc2c1**

| ion formed | atom | proton affinity (kJ/mol) |
| --- | --- | --- |
| NC(=O)c1ccc2ccc(S)[nH+]c2c1 | N | 934 |
| NC(=[OH+])c1ccc2ccc(S)nc2c1 | O | 895 |
| NC(=O)c1ccc2ccc([SH2+])nc2c1 | S | 780 |